## Conformers (calculated, isolated molecules, atoms numbered as in the SMILES, hydrogens last, ±0.4 kJ/mol)

### CC(=O)Oc1cc(-c2ccc(C)cc2)no1

conformer	shape	relative energy (kJ/mol)
1	C1-C2-O4-C5 -180°; C2-O4-C5-C6 -1°; C6-C7-C8-C9 -166°	0.00
2	C1-C2-O4-C5 179°; C2-O4-C5-C6 102°; C6-C7-C8-C9 -6°	6.50
3	C1-C2-O4-C5 5°; C2-O4-C5-C6 -114°; C6-C7-C8-C9 -12°	17.07
4	C1-C2-O4-C5 5°; C2-O4-C5-C6 -114°; C6-C7-C8-C9 -166°	17.20

### CO[C@]1(/N=N/c2ccc[nH]2)CCc2cc(S)ncc2C1

conformer	shape	relative energy (kJ/mol)
1	C1-O2-C3-N4 -69°; O2-C3-N4-N5 179°; N4-N5-C6-C7 179°; C14-C15-S16-H33 -180°	0.00
2	C1-O2-C3-N4 64°; O2-C3-N4-N5 178°; N4-N5-C6-C7 -179°; C14-C15-S16-H33 179°	1.75
3	C1-O2-C3-N4 -76°; O2-C3-N4-N5 -5°; N4-N5-C6-C7 180°; C14-C15-S16-H33 -179°	5.35
4	C1-O2-C3-N4 68°; O2-C3-N4-N5 16°; N4-N5-C6-C7 180°; C14-C15-S16-H33 -179°	7.71
5	C1-O2-C3-N4 -62°; O2-C3-N4-N5 -49°; N4-N5-C6-C7 -180°; C14-C15-S16-H33 180°	10.04

### N[C@H](O)/C=C\C(=O)C=O

conformer	shape	relative energy (kJ/mol)
1	H10-N1-C2-O3 55°; N1-C2-O3-H13 165°; N1-C2-C4-C5 -166°; C4-C5-C6-O7 -14°; C5-C6-C8-O9 4°; hydrogen bond O3-H···O7 2.05 Å	0.00
2	H10-N1-C2-O3 -164°; N1-C2-O3-H13 44°; N1-C2-C4-C5 -77°; C4-C5-C6-O7 9°; C5-C6-C8-O9 -3°	2.56
3	H10-N1-C2-O3 64°; N1-C2-O3-H13 -62°; N1-C2-C4-C5 88°; C4-C5-C6-O7 -6°; C5-C6-C8-O9 1°; hydrogen bond O3-H···O7 1.86 Å	4.36

### C[Si](C)(C)[C@H](CN)CCF

conformer	shape	relative energy (kJ/mol)
1	C1-Si2-C5-C6 37°; Si2-C5-C6-N7 174°; C5-C6-N7-H23 -63°; Si2-C5-C8-C9 76°; C5-C8-C9-F10 -62°	0.00
2	C1-Si2-C5-C6 -155°; Si2-C5-C6-N7 -59°; C5-C6-N7-H23 175°; Si2-C5-C8-C9 -169°; C5-C8-C9-F10 178°	1.12
3	C1-Si2-C5-C6 -31°; Si2-C5-C6-N7 -61°; C5-C6-N7-H23 174°; Si2-C5-C8-C9 -69°; C5-C8-C9-F10 74°	2.92
4	C1-Si2-C5-C6 56°; Si2-C5-C6-N7 160°; C5-C6-N7-H23 178°; Si2-C5-C8-C9 -173°; C5-C8-C9-F10 172°	3.28
5	C1-Si2-C5-C6 70°; Si2-C5-C6-N7 178°; C5-C6-N7-H23 74°; Si2-C5-C8-C9 -138°; C5-C8-C9-F10 -178°	6.09

### C=CC1CCN(C(C)(C)C)CC1

conformer	shape	relative energy (kJ/mol)
1	C1-C2-C3-C4 -119°; C5-N6-C7-C8 63°; C2 on C3 equatorial; C7 on N6 equatorial	0.00
2	C1-C2-C3-C4 1°; C5-N6-C7-C8 63°; C2 on C3 equatorial; C7 on N6 equatorial	1.63
3	C1-C2-C3-C4 -120°; C5-N6-C7-C8 -63°; C2 on C3 axial; C7 on N6 equatorial	7.90
4	C1-C2-C3-C4 -10°; C5-N6-C7-C8 173°; C2 on C3 axial; C7 on N6 equatorial	8.47
5	C1-C2-C3-C4 -120°; C5-N6-C7-C8 164°	22.12